**Conformers (calculated, isolated molecules, atoms numbered as in the SMILES, hydrogens last, from a machine-learned potential, ±0.4 kJ/mol)**

CC(=O)NCSc1ccc(CSc2cccc(C(F)F)c2)cc1C:

| conformer | shape | relative energy (kJ/mol) |
| --- | --- | --- |
| 1 | C1-C2-N4-C5 177°; C2-N4-C5-S6 -127°; N4-C5-S6-C7 60°; C5-S6-C7-C8 16°; C9-C10-C11-S12 -72° | 0.0 |
| 2 | C1-C2-N4-C5 -176°; C2-N4-C5-S6 129°; N4-C5-S6-C7 -67°; C5-S6-C7-C8 -6°; C9-C10-C11-S12 108° | 0.1 |
| 3 | C1-C2-N4-C5 -172°; C2-N4-C5-S6 84°; N4-C5-S6-C7 78°; C5-S6-C7-C8 72°; C9-C10-C11-S12 -83° | 8.4 |
| 4 | C1-C2-N4-C5 173°; C2-N4-C5-S6 -124°; N4-C5-S6-C7 64°; C5-S6-C7-C8 18°; C9-C10-C11-S12 -74° | 12.9 |
| 5 | C1-C2-N4-C5 -1°; C2-N4-C5-S6 131°; N4-C5-S6-C7 -67°; C5-S6-C7-C8 -45°; C9-C10-C11-S12 112° | 19.1 |

OB(O)[C@H]1CC[C@](Cl)(O[C@H]2CCCCN2)S1:

| conformer | shape | relative energy (kJ/mol) |
| --- | --- | --- |
| 1 | H17-O1-B2-O3 178°; O1-B2-O3-H18 0°; O1-B2-C4-C5 -91°; C6-C7-O9-C10 56°; C7-O9-C10-C11 148°; O9 on C10 equatorial | 0.0 |
| 2 | H17-O1-B2-O3 178°; O1-B2-O3-H18 -179°; O1-B2-C4-C5 -87°; C6-C7-O9-C10 -177°; C7-O9-C10-C11 120°; O9 on C10 equatorial | 14.7 |
| 3 | H17-O1-B2-O3 179°; O1-B2-O3-H18 -179°; O1-B2-C4-C5 -106°; C6-C7-O9-C10 -176°; C7-O9-C10-C11 138° | 15.8 |
| 4 | H17-O1-B2-O3 -4°; O1-B2-O3-H18 4°; O1-B2-C4-C5 165°; C6-C7-O9-C10 -176°; C7-O9-C10-C11 135° | 22.6 |
| 5 | H17-O1-B2-O3 -3°; O1-B2-O3-H18 4°; O1-B2-C4-C5 164°; C6-C7-O9-C10 55°; C7-O9-C10-C11 145°; O9 on C10 equatorial | 23.2 |

OB(O)[C@H]1CC[C@@](Cl)(O[C@H]2CCCCN2)S1:

| conformer | shape | relative energy (kJ/mol) |
| --- | --- | --- |
| 1 | H17-O1-B2-O3 180°; O1-B2-O3-H18 0°; O1-B2-C4-C5 -110°; C6-C7-O9-C10 -165°; C7-O9-C10-C11 -169°; O9 on C10 equatorial | 0.0 |
| 2 | H17-O1-B2-O3 178°; O1-B2-O3-H18 0°; O1-B2-C4-C5 -91°; C6-C7-O9-C10 -68°; C7-O9-C10-C11 127°; O9 on C10 equatorial | 0.8 |
| 3 | H17-O1-B2-O3 2°; O1-B2-O3-H18 -179°; O1-B2-C4-C5 -12°; C6-C7-O9-C10 154°; C7-O9-C10-C11 70°; O9 on C10 axial | 1.3 |
| 4 | H17-O1-B2-O3 -6°; O1-B2-O3-H18 4°; O1-B2-C4-C5 -175°; C6-C7-O9-C10 161°; C7-O9-C10-C11 133°; O9 on C10 axial | 17.9 |
| 5 | H17-O1-B2-O3 6°; O1-B2-O3-H18 -3°; O1-B2-C4-C5 15°; C6-C7-O9-C10 157°; C7-O9-C10-C11 147° | 27.6 |